# Calculated effects of one substituent (gas phase, 298.15 K, machine-learned potential, ±0.5 kcal/mol)

## Bond dissociation enthalpy

substituent: molecule | product | bond dissociation enthalpy (kcal/mol)
- 4-(trifluoromethyl)phenyl: C=CC(C=O)c1ccc(C(F)(F)F)cc1 | C=C[CH]c1ccc(C(F)(F)F)cc1 + [CH]=O | 59.5
- 4-methylphenyl: C=CC(C=O)c1ccc(C)cc1 | C=C[CH]c1ccc(C)cc1 + [CH]=O | 59.7
- 4-aminophenyl: C=CC(C=O)c1ccc(N)cc1 | C=C[CH]c1ccc(N)cc1 + [CH]=O | 59.9
- 4-methoxyphenyl: C=CC(C=O)c1ccc(OC)cc1 | C=C[CH]c1ccc(OC)cc1 + [CH]=O | 60.1
- methoxy: C=CC(C=O)OC | C=C[CH]OC + [CH]=O | 63.3
- acetoxy: C=CC(C=O)OC(C)=O | C=C[CH]OC(C)=O + [CH]=O | 65.5
- trifluoromethyl: C=CC(C=O)C(F)(F)F | C=C[CH]C(F)(F)F + [CH]=O | 66.1
- bromo: C=CC(Br)C=O | C=C[CH]Br + [CH]=O | 66.7
- methyl: C=CC(C)C=O | C=C[CH]C + [CH]=O | 67.5
- benzyl: C=CC(C=O)Cc1ccccc1 | C=C[CH]Cc1ccccc1 + [CH]=O | 68.4
- carboxymethyl: C=CC(C=O)CC(=O)O | C=C[CH]CC(=O)O + [CH]=O | 68.8
- aminomethyl: C=CC(C=O)CN | C=C[CH]CN + [CH]=O | 69.9

substituent: molecule | product | bond dissociation enthalpy (kcal/mol)
- methylsulfonyl: CS(=O)(=O)CNc1cccc(S)c1 | CS(=O)(=O)CNc1[c]c(S)ccc1 + [H] | 112.3
- phenyl: Sc1cccc(NCc2ccccc2)c1 | Sc1[c]c(NCc2ccccc2)ccc1 + [H] | 112.4
- ethynyl: C#CCNc1cccc(S)c1 | C#CCNc1[c]c(S)ccc1 + [H] | 112.7
- trifluoromethyl: FC(F)(F)CNc1cccc(S)c1 | FC(F)(F)CNc1[c]c(S)ccc1 + [H] | 112.8
- mercapto: SCNc1cccc(S)c1 | SCNc1[c]c(S)ccc1 + [H] | 112.8
- aminomethyl: NCCNc1cccc(S)c1 | NCCNc1[c]c(S)ccc1 + [H] | 112.9
- chloro: Sc1cccc(NCCl)c1 | Sc1[c]c(NCCl)ccc1 + [H] | 112.9
- hydroxymethyl: OCCNc1cccc(S)c1 | OCCNc1[c]c(S)ccc1 + [H] | 113.0
- carboxy: O=C(O)CNc1cccc(S)c1 | O=C(O)CNc1[c]c(S)ccc1 + [H] | 113.1
- cyano: N#CCNc1cccc(S)c1 | N#CCNc1[c]c(S)ccc1 + [H] | 113.2
- carbamoyl: NC(=O)CNc1cccc(S)c1 | NC(=O)CNc1[c]c(S)ccc1 + [H] | 113.3
- cyclopropyl: Sc1cccc(NCC2CC2)c1 | Sc1[c]c(NCC2CC2)ccc1 + [H] | 113.3

## Hydrolysis of the C(=O)-O bond with O

substituent: molecule | product | reaction enthalpy (kcal/mol)
- methylsulfonyl: CS(=O)(=O)COC(=O)C(O)Br | CS(=O)(=O)CO + O=C(O)C(O)Br | -1.4
- fluoro: O=C(OCF)C(O)Br | O=C(O)C(O)Br + OCF | -0.4
- carboxy: O=C(O)COC(=O)C(O)Br | O=C(O)C(O)Br + O=C(O)CO | 1.5
- acetamido: CC(=O)NCOC(=O)C(O)Br | CC(=O)NCO + O=C(O)C(O)Br | 3.1
- ethynyl: C#CCOC(=O)C(O)Br | C#CCO + O=C(O)C(O)Br | 3.4
- hydroxy: O=C(OCO)C(O)Br | O=C(O)C(O)Br + OCO | 3.8
- aminomethyl: NCCOC(=O)C(O)Br | NCCO + O=C(O)C(O)Br | 4.3
- benzyl: O=C(OCCc1ccccc1)C(O)Br | O=C(O)C(O)Br + OCCc1ccccc1 | 5.2
- amino: NCOC(=O)C(O)Br | NCO + O=C(O)C(O)Br | 5.4
- dimethylamino: CN(C)COC(=O)C(O)Br | CN(C)CO + O=C(O)C(O)Br | 6.1
- ethyl: CCCOC(=O)C(O)Br | CCCO + O=C(O)C(O)Br | 6.4
- tert-butyl: CC(C)(C)COC(=O)C(O)Br | CC(C)(C)CO + O=C(O)C(O)Br | 6.7